**Calculated conformers of CS/C=C/C=C/C=C/Oc1ccccc1 (gas phase, atoms numbered as in the SMILES, hydrogens last, machine-learned potential, ±0.1 kcal/mol)**

| conformer | shape | relative energy (kcal/mol) |
| --- | --- | --- |
| 1 | C1-S2-C3-C4 -1°; C3-C4-C5-C6 -179°; C5-C6-C7-C8 -178°; C7-C8-O9-C10 154°; C8-O9-C10-C11 155° | 0.00 |
| 2 | C1-S2-C3-C4 -150°; C3-C4-C5-C6 179°; C5-C6-C7-C8 -180°; C7-C8-O9-C10 -154°; C8-O9-C10-C11 -153° | 1.41 |
| 3 | C1-S2-C3-C4 -148°; C3-C4-C5-C6 -179°; C5-C6-C7-C8 180°; C7-C8-O9-C10 -153°; C8-O9-C10-C11 31° | 1.43 |
| 4 | C1-S2-C3-C4 179°; C3-C4-C5-C6 -180°; C5-C6-C7-C8 -180°; C7-C8-O9-C10 155°; C8-O9-C10-C11 -27° | 1.67 |
| 5 | C1-S2-C3-C4 146°; C3-C4-C5-C6 180°; C5-C6-C7-C8 -180°; C7-C8-O9-C10 -2°; C8-O9-C10-C11 97° | 2.06 |